**Calculated enthalpies of isomers of C10H17BrN2O2 (gas phase, 298.15 K, ±0.7 kcal/mol)**

{"isomer": "CC(=O)N[C@]1(Br)NCO[C@@H]2CCCC[C@H]21", "relative_enthalpy_kcal_per_mol": 0.0}
{"isomer": "COC(=O)[C@H]1CC[C@]2(Br)[C@H](N)CC[C@@H]2N1", "relative_enthalpy_kcal_per_mol": 9.1}
{"isomer": "C[C@H](N)[C@]1(C(=O)O)C[C@@H](N)C[C@H]2C[C@]21Br", "relative_enthalpy_kcal_per_mol": 20.6}
{"isomer": "C[C@]12CCN[C@H]([N+](=O)[O-])[C@H]1CC[C@H](Br)C2", "relative_enthalpy_kcal_per_mol": 63.1}